## Enthalpies of isomers (computed, gas phase, 298.15 K)

### C17H31N (±0.8 kcal/mol)

isomer: enthalpy above the lowest of these (kcal/mol)
C[C@@H](N1CCCC1)[C@]12CCCCC[C@H]1CCCC2: 15.5
C1CCC(C[C@@H]2CCC[C@H]3CCCC[C@@H]3N2)CC1: 0.0

### C12H13NO2 (±0.2 kcal/mol)

C=CC/C(O)=C\C(=O)Cc1ccncc1: 9.1
C=CC/C(O)=C/C(=O)Cc1ccncc1: 0.0

### C11H13FO (±0.6 kcal/mol)

OCCC/C=C/c1ccc(F)cc1: 8.1
C/C(=C/c1ccc(F)cc1)CCO: 6.1
O/C(=C\CF)CCc1ccccc1: 3.9
CC/C=C(\O)Cc1ccc(F)cc1: 3.0
Cc1ccc(/C=C(\O)CCF)cc1: 0.1
CCC/C(O)=C/c1ccc(F)cc1: 0.0

### C10H14O3 (±0.2 kcal/mol)

CC(=O)OCC(=O)/C=C\CC1CC1: 1.8
CC(=O)OCC(=O)/C=C/CC1CC1: 0.0

### C8H14N2OS (±0.5 kcal/mol)

CCc1nc(SCCCO)c[nH]1: 8.8
CC(=O)N[C@@H]1C[C@@H]2NCS[C@@H]2C1: 0.0

### C3H5NOS2 (±0.17 kcal/mol)

O=C(CS)/N=C\S: 0.5
O=C(CS)/N=C/S: 0.0

### C10H11FSi (±0.2 kcal/mol)

Fc1ccc(/C=C\C=C/[SiH3])cc1: 4.2
Fc1ccc(/C=C\C=C\[SiH3])cc1: 2.5
Fc1ccc(/C=C/C=C\[SiH3])cc1: 1.4
Fc1ccc(/C=C/C=C/[SiH3])cc1: 0.0

### C5H12FNO2 (±0.19 kcal/mol)

CN(C)C[C@@H](O)[C@@H](O)F: 1.0
CN(C)C[C@@H](O)[C@H](O)F: 0.0